## Bonds broken and formed (calculated, gas phase, 298.15 K, bond dissociation enthalpies in kcal/mol, ±0.5 kcal/mol)

CC1(CCl)OCCO1 + O (water) -> CC1(O)OCCO1 + CCl (chloromethane): ΔH 1.8 kcal/mol
  broken: C-C in CC1(CCl)OCCO1 83.9, O-H in O (water) 118.6
  formed: C-O in CC1(O)OCCO1 101.6, C-H in CCl (chloromethane) 99.1